# Deprotonation enthalpies, computed (isolated molecules, 298.15 K, ±1.9 kJ/mol)

## OCC(Cl)Cc1ccc(F)cc1

ion formed	atom	deprotonation enthalpy (kJ/mol)
[O-]CC(Cl)Cc1ccc(F)cc1	O	1503.4

## OCC(F)CB(O)O

ion formed	atom	deprotonation enthalpy (kJ/mol)
[O-]B(O)CC(F)CO	O	1415.8
[O-]CC(F)CB(O)O	O	1536.9

## OCC(F)CC(F)(F)F

ion formed	atom	deprotonation enthalpy (kJ/mol)
[O-]CC(F)CC(F)(F)F	O	1519.0

## OCC(F)CO

ion formed	atom	deprotonation enthalpy (kJ/mol)
[O-]CC(F)CO	O	1501.4

## OCC(O)CC(F)F

ion formed	atom	deprotonation enthalpy (kJ/mol)
[O-]C(CO)CC(F)F	O	1478.3
[O-]CC(O)CC(F)F	O	1488.4

## OCC(O)Cc1ccc(C(F)(F)F)cc1

ion formed	atom	deprotonation enthalpy (kJ/mol)
[O-]C(CO)Cc1ccc(C(F)(F)F)cc1	O	1473.4
[O-]CC(O)Cc1ccc(C(F)(F)F)cc1	O	1488.1

## OCC(S)CS

ion formed	atom	deprotonation enthalpy (kJ/mol)
OCC([S-])CS	S	1410.3
OCC(S)C[S-]	S	1412.3